Calculated bond dissociation enthalpies of O=P(O)(O)CB(O)O (isolated molecules, 298.15 K, ±0.02 eV)

bond: radicals formed | bond dissociation enthalpy (eV)
- C-P: O=[P](O)O + [CH2]B(O)O | 4.134
- C-H: O=P(O)(O)[CH]B(O)O + hydrogen atom, [H] | 4.278
- C-B: [CH2]P(=O)(O)O + O[B]O | 4.831
- O-H: [O]P(=O)(O)CB(O)O + hydrogen atom, [H] | 5.039
- O-H: [O]B(O)CP(=O)(O)O + hydrogen atom, [H] | 5.250
- O-P: O=[P](O)CB(O)O + hydroxyl radical, [OH] | 5.283
- B-O: O=P(O)(O)C[B]O + hydroxyl radical, [OH] | 6.715